## Enthalpies of isomers (computed, gas phase, 298.15 K)

### C12H15Br (±0.01 eV)

{"isomer": "CC(C)c1cccc(/C=C/CBr)c1", "relative_enthalpy_ev": 0.000}
{"isomer": "CC(C)c1cccc(/C=C\\CBr)c1", "relative_enthalpy_ev": 0.020}

### C8H5FN2O3 (±0.01 eV)

{"isomer": "O/N=C(\\O)c1cccc2oc(F)nc12", "relative_enthalpy_ev": 0.000}
{"isomer": "O/N=C(/O)c1cccc2oc(F)nc12", "relative_enthalpy_ev": 0.258}

### C10H13FO3 (±0.03 eV)

{"isomer": "COCCC(O)(O)c1ccc(F)cc1", "relative_enthalpy_ev": 0.000}
{"isomer": "COc1ccc([C@@H](O)[C@@H](O)CF)cc1", "relative_enthalpy_ev": 0.372}
{"isomer": "COC(CO)(OC)c1ccc(F)cc1", "relative_enthalpy_ev": 0.688}

### C5H12N2 (±0.014 eV)

{"isomer": "C1CCNCNC1", "relative_enthalpy_ev": 0.000}
{"isomer": "CN(C)C1CNC1", "relative_enthalpy_ev": 1.027}

### C9H12O2 (±0.009 eV)

{"isomer": "C=CC[C@@H](C=C)O/C=C/C=O", "relative_enthalpy_ev": 0.000}
{"isomer": "C=CC[C@@H](C=C)O/C=C\\C=O", "relative_enthalpy_ev": 0.092}

### C10H8F2N2 (±0.01 eV)

{"isomer": "N#Cc1ccc([C@@H]2N[C@H]2C(F)F)cc1", "relative_enthalpy_ev": 0.000}
{"isomer": "N#Cc1ccc([C@@H]2N[C@@H]2C(F)F)cc1", "relative_enthalpy_ev": 0.004}